# Calculated reaction energies (isolated molecules, 298.15 K, ±0.5 kcal/mol)

{"reaction": "C=CC(=O)CCC + hydrogen, [H][H] → C=CC(O)CCC", "delta_h_kcal_per_mol": -12.7, "delta_g_kcal_per_mol": -4.1, "log10_k": 3.0}
{"reaction": "C=CC(=O)CCC + hydrogen chloride, Cl → CCCC(=O)CCCl", "delta_h_kcal_per_mol": -14.3, "delta_g_kcal_per_mol": -3.9, "log10_k": 2.8}